**Geometry and vibrations (calculated, isolated molecules, Å, at the energy minimum)**

Cc1ccc(CC[C@@H](Br)Oc2ccccc2)cc1, C16H17BrO

35
Cc1ccc(CC[C@@H](Br)Oc2ccccc2)cc1
H 1.610 0.583 -2.159
C 0.132 1.205 -0.738
Br -1.153 -1.576 3.471
H -0.620 -4.706 -2.440
H -2.685 -3.371 -2.767
C -0.156 1.976 0.388
H 0.830 -4.250 -0.489
H -2.255 1.595 0.308
O -1.967 -0.902 0.885
C -1.513 1.920 1.036
C -1.112 -0.424 1.859
C -0.880 -3.926 -1.740
C 1.408 1.198 -1.291
H -0.074 -0.461 1.536
H 2.923 3.346 0.825
H -2.552 0.922 2.658
C -1.546 0.970 2.242
C -2.041 -3.177 -1.921
C -0.391 -2.668 0.270
H -0.645 0.593 -1.178
H -0.876 1.327 3.024
H 0.241 -2.502 1.128
H 4.018 1.043 -1.861
H 3.884 2.780 -2.103
C -0.066 -3.667 -0.647
H 0.670 3.352 1.813
C 2.433 1.968 -0.743
H -1.804 2.913 1.380
C -1.547 -1.925 0.068
H -3.272 -1.586 -1.142
C 3.803 1.985 -1.361
H 4.570 2.157 -0.608
C -2.377 -2.179 -1.021
C 2.142 2.742 0.380
C 0.869 2.744 0.938

Harmonic vibrations (cm^-1): 16, 26, 32, 36, 51, 63, 111, 131, 137, 202, 225, 273, 294, 309, 380, 390, 412, 416, 420, 466, 472, 516, 557, 611, 622, 651, 681, 702, 717, 736, 765, 808, 824, 834, 835, 856, 877, 906, 965, 973, 979, 986, 990, 999, 1012, 1019, 1040, 1047, 1065, 1082, 1104, 1131, 1142, 1171, 1191, 1198, 1202, 1213, 1233, 1246, 1262, 1290, 1323, 1330, 1343, 1359, 1366, 1368, 1418, 1418, 1444, 1478, 1493, 1495, 1497, 1502, 1532, 1555, 1622, 1641, 1651, 1665, 3039, 3053, 3062, 3101, 3106, 3108, 3122, 3127, 3161, 3165, 3179, 3182, 3186, 3194, 3204, 3212, 3222
Zero-point energy: 7.862 eV
Entropy at 298.15 K (vibrations below 60 cm^-1 counted as 60): 563.0 J/(mol K)
Rotational constants (GHz): 0.366, 0.241, 0.177

Cc1ccc(CCCBr)cc1, C10H13Br

24
Cc1ccc(CCCBr)cc1
C 0.522 -1.213 0.577
H 0.045 0.677 2.838
H -1.783 -3.247 -2.071
H 0.797 -1.589 1.556
H -1.241 1.697 0.938
H -1.751 -1.970 -3.289
C -0.115 -2.055 -0.325
H -1.444 2.575 2.470
H -0.331 -3.078 -0.041
C -0.736 2.274 1.706
C -0.191 -0.284 -1.927
H -0.400 -3.088 -3.145
C 0.448 1.535 2.290
C -1.143 -2.527 -2.578
C -0.481 -1.605 -1.594
H -0.468 0.092 -2.904
Br -0.194 3.935 0.833
H 0.956 2.173 3.014
H 0.657 1.586 -1.303
H 2.259 0.518 1.762
C 0.447 0.561 -1.024
C 0.813 0.110 0.242
H 1.887 1.889 0.730
C 1.448 1.034 1.245

Harmonic vibrations (cm^-1): 14, 29, 45, 82, 129, 177, 275, 297, 349, 387, 414, 418, 471, 550, 594, 651, 714, 735, 793, 820, 843, 856, 886, 963, 983, 985, 993, 1016, 1041, 1065, 1094, 1128, 1155, 1167, 1203, 1233, 1246, 1273, 1308, 1325, 1346, 1373, 1390, 1418, 1445, 1476, 1485, 1495, 1497, 1502, 1556, 1622, 1666, 3024, 3039, 3049, 3083, 3100, 3103, 3105, 3127, 3159, 3167, 3169, 3178, 3184
Zero-point energy: 5.546 eV
Entropy at 298.15 K (vibrations below 60 cm^-1 counted as 60): 452.3 J/(mol K)
Rotational constants (GHz): 1.742, 0.349, 0.313

ClC[C@@H](Br)CCC1CC1, C7H12BrCl

21
ClC[C@@H](Br)CCC1CC1
H -0.016 -1.988 0.672
Cl -0.216 -0.635 -3.583
Br 0.453 2.598 -0.611
H -1.403 -0.703 -1.121
C 0.059 0.803 -1.301
C -0.997 -0.035 0.878
H -1.951 -0.398 1.266
H 0.760 1.467 -3.232
C -0.098 0.969 -2.797
H 1.678 0.491 1.403
C 1.494 -0.574 1.435
H -0.780 0.899 1.403
H 0.908 -2.068 2.975
C 0.084 -1.038 1.184
H -2.006 0.913 -0.781
H 2.307 -1.189 1.081
H 0.950 0.223 -1.076
H 0.286 -0.385 3.289
C -1.166 0.236 -0.613
H -1.005 1.516 -3.039
C 0.657 -1.100 2.569

Harmonic vibrations (cm^-1): 40, 75, 84, 117, 175, 185, 250, 256, 334, 360, 385, 528, 626, 750, 768, 798, 825, 844, 865, 945, 963, 968, 1049, 1067, 1074, 1082, 1112, 1141, 1146, 1184, 1205, 1213, 1228, 1267, 1297, 1312, 1348, 1355, 1412, 1434, 1474, 1480, 1490, 1494, 1520, 3030, 3033, 3072, 3081, 3098, 3130, 3139, 3143, 3147, 3170, 3226, 3239
Zero-point energy: 4.838 eV
Entropy at 298.15 K (vibrations below 60 cm^-1 counted as 60): 433.8 J/(mol K)
Rotational constants (GHz): 0.916, 0.665, 0.438

ClCC[C@@H](Br)[C@@H]1CO1, C5H8BrClO

16
ClCC[C@@H](Br)[C@@H]1CO1
Br 1.774 -1.014 1.128
H -1.968 -2.606 -0.198
H -0.607 -2.602 0.940
H 1.912 2.981 -0.578
C 0.305 -0.016 0.305
C 1.149 2.374 -0.111
H -0.215 0.463 1.130
O 0.023 2.074 -0.948
C -1.317 -1.980 0.404
C -0.619 -0.947 -0.453
H -1.364 -0.319 -0.948
H 0.901 2.615 0.915
H -0.053 -1.470 -1.227
H 1.518 0.637 -1.408
Cl -2.355 -1.208 1.638
C 0.916 1.018 -0.590

Harmonic vibrations (cm^-1): 42, 73, 101, 160, 180, 279, 300, 343, 454, 480, 647, 704, 821, 855, 890, 946, 984, 1032, 1096, 1122, 1139, 1162, 1164, 1187, 1224, 1247, 1286, 1312, 1348, 1400, 1462, 1470, 1492, 1536, 3035, 3084, 3101, 3118, 3124, 3141, 3161, 3216
Zero-point energy: 3.404 eV
Entropy at 298.15 K (vibrations below 60 cm^-1 counted as 60): 405.9 J/(mol K)
Rotational constants (GHz): 1.193, 0.829, 0.556

ClCC[C@@H](Br)[C@H]1CO1, C5H8BrClO

16
ClCC[C@@H](Br)[C@H]1CO1
Br 0.725 2.248 0.886
H -1.022 1.020 -2.814
H -0.946 -0.645 -0.978
H 0.941 -2.220 0.863
H -1.581 0.909 -0.435
C 0.313 -1.784 1.631
C 0.361 0.409 0.322
H -0.997 -0.048 1.988
C -0.680 0.397 -0.780
C -0.078 -0.378 1.514
O 0.944 -0.771 2.418
H 1.319 0.036 -0.031
Cl 1.161 0.177 -2.781
H -0.317 -2.470 2.182
H 0.087 2.072 -1.913
C -0.232 1.046 -2.071

Harmonic vibrations (cm^-1): 39, 71, 106, 159, 180, 281, 303, 347, 458, 483, 634, 701, 838, 862, 886, 956, 975, 1035, 1097, 1118, 1140, 1165, 1169, 1184, 1224, 1254, 1283, 1304, 1344, 1398, 1452, 1470, 1492, 1532, 3033, 3080, 3102, 3111, 3123, 3138, 3164, 3209
Zero-point energy: 3.403 eV
Entropy at 298.15 K (vibrations below 60 cm^-1 counted as 60): 405.5 J/(mol K)
Rotational constants (GHz): 1.243, 0.805, 0.554